Enthalpies of homolysis, computed (gas phase, 298.15 K, some bonds left out, ±1.8 kJ/mol):

O=C(F)C1CO1:

{"bond": "C-F", "radicals_formed": "O=[C]C1CO1 + fluorine atom, [F]", "enthalpy_of_homolysis_kj_per_mol": 503.8}
{"bond": "C-H", "radicals_formed": "O=C(F)C1[CH]O1 + hydrogen atom, [H]", "enthalpy_of_homolysis_kj_per_mol": 438.0}
{"bond": "C-H", "radicals_formed": "O=C(F)[C]1CO1 + hydrogen atom, [H]", "enthalpy_of_homolysis_kj_per_mol": 421.7}
{"bond": "C-C", "radicals_formed": "O=[C]F + [CH]1CO1", "enthalpy_of_homolysis_kj_per_mol": 411.0}

O=C([SiH3])C1CO1:

{"bond": "C-H", "radicals_formed": "O=C([SiH3])C1[CH]O1 + hydrogen atom, [H]", "enthalpy_of_homolysis_kj_per_mol": 437.6}
{"bond": "Si-H", "radicals_formed": "O=C([SiH2])C1CO1 + hydrogen atom, [H]", "enthalpy_of_homolysis_kj_per_mol": 374.5}
{"bond": "C-C", "radicals_formed": "O=[C][SiH3] + [CH]1CO1", "enthalpy_of_homolysis_kj_per_mol": 339.8}
{"bond": "C-Si", "radicals_formed": "O=[C]C1CO1 + [SiH3]", "enthalpy_of_homolysis_kj_per_mol": 308.6}

oxiranyloxirane, C1OC1C1CO1:

{"bond": "C-H", "radicals_formed": "[CH]1OC1C1CO1 + hydrogen atom, [H]", "enthalpy_of_homolysis_kj_per_mol": 435.9}
{"bond": "C-H", "radicals_formed": "C1O[C]1C1CO1 + hydrogen atom, [H]", "enthalpy_of_homolysis_kj_per_mol": 435.2}
{"bond": "C-C", "radicals_formed": "[CH]1CO1 + [CH]1CO1", "enthalpy_of_homolysis_kj_per_mol": 424.3}

acetyloxirane, CC(=O)C1CO1:

{"bond": "C-H", "radicals_formed": "CC(=O)C1[CH]O1 + hydrogen atom, [H]", "enthalpy_of_homolysis_kj_per_mol": 434.5}
{"bond": "C-H", "radicals_formed": "CC(=O)[C]1CO1 + hydrogen atom, [H]", "enthalpy_of_homolysis_kj_per_mol": 410.4}
{"bond": "C-H", "radicals_formed": "[CH2]C(=O)C1CO1 + hydrogen atom, [H]", "enthalpy_of_homolysis_kj_per_mol": 400.6}
{"bond": "C-C", "radicals_formed": "acetyl radical, C[C]=O + [CH]1CO1", "enthalpy_of_homolysis_kj_per_mol": 370.7}
{"bond": "C-C", "radicals_formed": "methyl radical, [CH3] + O=[C]C1CO1", "enthalpy_of_homolysis_kj_per_mol": 362.8}

tert-butyloxirane, CC(C)(C)C1CO1:

{"bond": "C-H", "radicals_formed": "CC(C)(C)C1[CH]O1 + hydrogen atom, [H]", "enthalpy_of_homolysis_kj_per_mol": 432.1}
{"bond": "C-H", "radicals_formed": "CC(C)(C)[C]1CO1 + hydrogen atom, [H]", "enthalpy_of_homolysis_kj_per_mol": 427.9}
{"bond": "C-H", "radicals_formed": "[CH2]C(C)(C)C1CO1 + hydrogen atom, [H]", "enthalpy_of_homolysis_kj_per_mol": 426.6}
{"bond": "C-C", "radicals_formed": "tert-butyl radical, C[C](C)C + [CH]1CO1", "enthalpy_of_homolysis_kj_per_mol": 391.7}
{"bond": "C-C", "radicals_formed": "methyl radical, [CH3] + C[C](C)C1CO1", "enthalpy_of_homolysis_kj_per_mol": 356.5}

methyloxirane, CC1CO1:

{"bond": "C-H", "radicals_formed": "CC1[CH]O1 + hydrogen atom, [H]", "enthalpy_of_homolysis_kj_per_mol": 433.6}
{"bond": "C-H", "radicals_formed": "C[C]1CO1 + hydrogen atom, [H]", "enthalpy_of_homolysis_kj_per_mol": 428.3}
{"bond": "C-H", "radicals_formed": "[CH2]C1CO1 + hydrogen atom, [H]", "enthalpy_of_homolysis_kj_per_mol": 417.1}
{"bond": "C-C", "radicals_formed": "methyl radical, [CH3] + [CH]1CO1", "enthalpy_of_homolysis_kj_per_mol": 404.7}

dimethylaminooxirane, CN(C)C1CO1:

{"bond": "C-H", "radicals_formed": "CN(C)C1[CH]O1 + hydrogen atom, [H]", "enthalpy_of_homolysis_kj_per_mol": 420.6}
{"bond": "C-H", "radicals_formed": "CN(C)[C]1CO1 + hydrogen atom, [H]", "enthalpy_of_homolysis_kj_per_mol": 411.3}
{"bond": "C-H", "radicals_formed": "[CH2]N(C)C1CO1 + hydrogen atom, [H]", "enthalpy_of_homolysis_kj_per_mol": 389.2}
{"bond": "C-N", "radicals_formed": "C[N]C + [CH]1CO1", "enthalpy_of_homolysis_kj_per_mol": 369.6}
{"bond": "C-N", "radicals_formed": "methyl radical, [CH3] + C[N]C1CO1", "enthalpy_of_homolysis_kj_per_mol": 328.0}